**Calculated deprotonation enthalpies of CCCC(=O)OCc1ccccc1 (gas phase, 298.15 K, ±0.6 kcal/mol)**

ion formed: atom, deprotonation enthalpy (kcal/mol)
CC[CH-]C(=O)OCc1ccccc1: C, 367.3